**Bond dissociation enthalpies (computed, gas phase, 298.15 K, some bonds left out, machine-learned potential, ±2 kJ/mol)**

**CN(C)C(Br)CO**

{"bond": "O-H", "radicals_formed": "CN(C)C(Br)C[O] + hydrogen atom, [H]", "bond_dissociation_enthalpy_kj_per_mol": 449.5}
{"bond": "C-H", "radicals_formed": "CN(C)[C](Br)CO + hydrogen atom, [H]", "bond_dissociation_enthalpy_kj_per_mol": 406.4}
{"bond": "C-H", "radicals_formed": "[CH2]N(C)C(Br)CO + hydrogen atom, [H]", "bond_dissociation_enthalpy_kj_per_mol": 396.5}
{"bond": "C-N", "radicals_formed": "C[N]C + OC[CH]Br", "bond_dissociation_enthalpy_kj_per_mol": 363.7}
{"bond": "C-C", "radicals_formed": "CN(C)[CH]Br + [CH2]O", "bond_dissociation_enthalpy_kj_per_mol": 363.5}
{"bond": "C-N", "radicals_formed": "methyl radical, [CH3] + C[N]C(Br)CO", "bond_dissociation_enthalpy_kj_per_mol": 346.4}
{"bond": "C-Br", "radicals_formed": "CN(C)[CH]CO + bromine atom, [Br]", "bond_dissociation_enthalpy_kj_per_mol": 292.2}

**CN(C)CC(Br)CC#N**

{"bond": "C-C", "radicals_formed": "[CH2]C(Br)CN(C)C + [C]#N", "bond_dissociation_enthalpy_kj_per_mol": 495.5}
{"bond": "C-H", "radicals_formed": "CN(C)C[C](Br)CC#N + hydrogen atom, [H]", "bond_dissociation_enthalpy_kj_per_mol": 408.5}
{"bond": "C-H", "radicals_formed": "[CH2]N(C)CC(Br)CC#N + hydrogen atom, [H]", "bond_dissociation_enthalpy_kj_per_mol": 388.1}
{"bond": "C-H", "radicals_formed": "CN(C)CC(Br)[CH]C#N + hydrogen atom, [H]", "bond_dissociation_enthalpy_kj_per_mol": 387.7}
{"bond": "C-C", "radicals_formed": "[CH2]N(C)C + N#CC[CH]Br", "bond_dissociation_enthalpy_kj_per_mol": 346.8}
{"bond": "C-C", "radicals_formed": "CN(C)C[CH]Br + [CH2]C#N", "bond_dissociation_enthalpy_kj_per_mol": 344.1}
{"bond": "C-N", "radicals_formed": "C[N]C + [CH2]C(Br)CC#N", "bond_dissociation_enthalpy_kj_per_mol": 328.7}
{"bond": "C-N", "radicals_formed": "methyl radical, [CH3] + C[N]CC(Br)CC#N", "bond_dissociation_enthalpy_kj_per_mol": 325.5}
{"bond": "C-Br", "radicals_formed": "CN(C)C[CH]CC#N + bromine atom, [Br]", "bond_dissociation_enthalpy_kj_per_mol": 293.7}

**COC(=O)C(Br)CC(F)F**

{"bond": "C-F", "radicals_formed": "COC(=O)C(Br)C[CH]F + fluorine atom, [F]", "bond_dissociation_enthalpy_kj_per_mol": 503.8}
{"bond": "C-H", "radicals_formed": "COC(=O)C(Br)C[C](F)F + hydrogen atom, [H]", "bond_dissociation_enthalpy_kj_per_mol": 427.1}
{"bond": "C-O", "radicals_formed": "methoxy radical, C[O] + O=[C]C(Br)CC(F)F", "bond_dissociation_enthalpy_kj_per_mol": 425.8}
{"bond": "C-H", "radicals_formed": "[CH2]OC(=O)C(Br)CC(F)F + hydrogen atom, [H]", "bond_dissociation_enthalpy_kj_per_mol": 418.1}
{"bond": "C-H", "radicals_formed": "COC(=O)C(Br)[CH]C(F)F + hydrogen atom, [H]", "bond_dissociation_enthalpy_kj_per_mol": 417.8}
{"bond": "C-C", "radicals_formed": "[CH2]C(Br)C(=O)OC + F[CH]F", "bond_dissociation_enthalpy_kj_per_mol": 388.1}
{"bond": "C-H", "radicals_formed": "COC(=O)[C](Br)CC(F)F + hydrogen atom, [H]", "bond_dissociation_enthalpy_kj_per_mol": 388.0}
{"bond": "C-O", "radicals_formed": "methyl radical, [CH3] + [O]C(=O)C(Br)CC(F)F", "bond_dissociation_enthalpy_kj_per_mol": 375.5}
{"bond": "C-C", "radicals_formed": "CO[C]=O + FC(F)C[CH]Br", "bond_dissociation_enthalpy_kj_per_mol": 373.2}
{"bond": "C-C", "radicals_formed": "COC(=O)[CH]Br + [CH2]C(F)F", "bond_dissociation_enthalpy_kj_per_mol": 357.9}
{"bond": "C-Br", "radicals_formed": "COC(=O)[CH]CC(F)F + bromine atom, [Br]", "bond_dissociation_enthalpy_kj_per_mol": 257.7}

**COC(=O)C(Br)CC1CCC1**

{"bond": "C-H", "radicals_formed": "COC(=O)C(Br)CC1[CH]CC1 + hydrogen atom, [H]", "bond_dissociation_enthalpy_kj_per_mol": 421.0}
{"bond": "C-H", "radicals_formed": "COC(=O)C(Br)CC1C[CH]C1 + hydrogen atom, [H]", "bond_dissociation_enthalpy_kj_per_mol": 419.1}
{"bond": "C-H", "radicals_formed": "[CH2]OC(=O)C(Br)CC1CCC1 + hydrogen atom, [H]", "bond_dissociation_enthalpy_kj_per_mol": 417.0}
{"bond": "C-O", "radicals_formed": "methoxy radical, C[O] + O=[C]C(Br)CC1CCC1", "bond_dissociation_enthalpy_kj_per_mol": 415.1}
{"bond": "C-H", "radicals_formed": "COC(=O)C(Br)C[C]1CCC1 + hydrogen atom, [H]", "bond_dissociation_enthalpy_kj_per_mol": 410.5}
{"bond": "C-H", "radicals_formed": "COC(=O)C(Br)[CH]C1CCC1 + hydrogen atom, [H]", "bond_dissociation_enthalpy_kj_per_mol": 400.1}
{"bond": "C-H", "radicals_formed": "COC(=O)[C](Br)CC1CCC1 + hydrogen atom, [H]", "bond_dissociation_enthalpy_kj_per_mol": 379.2}
{"bond": "C-C", "radicals_formed": "CO[C]=O + Br[CH]CC1CCC1", "bond_dissociation_enthalpy_kj_per_mol": 374.8}
{"bond": "C-C", "radicals_formed": "[CH2]C(Br)C(=O)OC + [CH]1CCC1", "bond_dissociation_enthalpy_kj_per_mol": 372.1}
{"bond": "C-O", "radicals_formed": "methyl radical, [CH3] + [O]C(=O)C(Br)CC1CCC1", "bond_dissociation_enthalpy_kj_per_mol": 369.8}
{"bond": "C-C", "radicals_formed": "COC(=O)[CH]Br + [CH2]C1CCC1", "bond_dissociation_enthalpy_kj_per_mol": 351.0}
{"bond": "C-Br", "radicals_formed": "COC(=O)[CH]CC1CCC1 + bromine atom, [Br]", "bond_dissociation_enthalpy_kj_per_mol": 260.9}